Reaction enthalpies from bond strengths (calculated, isolated molecules, 298.15 K, bond dissociation enthalpies in kJ/mol, ±2 kJ/mol)

NC(=O)CNC(=O)C(S)C[N+](=O)[O-] + CCl → CC[N+](=O)[O-] + NC(=O)CNC(=O)C(S)Cl; broken C-C in NC(=O)CNC(=O)C(S)C[N+](=O)[O-] 334, C-Cl in CCl 350; formed C-C in CC[N+](=O)[O-] 381, C-Cl in NC(=O)CNC(=O)C(S)Cl 292; ΔH 684 - 673 = 11 kJ/mol

O=C(NCBr)C(F)CBr + O → OCBr + NC(=O)C(F)CBr; broken C-N in O=C(NCBr)C(F)CBr 418, O-H in O 496; formed C-O in OCBr 397, N-H in NC(=O)C(F)CBr 488; ΔH 914 - 885 = 29 kJ/mol